# Calculated conformers (gas phase, atoms numbered as in the SMILES, hydrogens last, from a machine-learned potential, ±0.1 kcal/mol)

## C=C[C@@H](S/C=C\N(C)C)C1CCC1

{"conformer": "1", "shape": "C1-C2-C3-S4 111°; C2-C3-S4-C5 -63°; C3-S4-C5-C6 -49°; C5-C6-N7-C8 178°; C2-C3-C10-C11 170°", "relative_energy_kcal_per_mol": 0.00}
{"conformer": "2", "shape": "C1-C2-C3-S4 113°; C2-C3-S4-C5 -64°; C3-S4-C5-C6 -110°; C5-C6-N7-C8 -4°; C2-C3-C10-C11 66°", "relative_energy_kcal_per_mol": 0.63}
{"conformer": "3", "shape": "C1-C2-C3-S4 117°; C2-C3-S4-C5 66°; C3-S4-C5-C6 -96°; C5-C6-N7-C8 -17°; C2-C3-C10-C11 68°", "relative_energy_kcal_per_mol": 0.72}
{"conformer": "4", "shape": "C1-C2-C3-S4 116°; C2-C3-S4-C5 71°; C3-S4-C5-C6 114°; C5-C6-N7-C8 19°; C2-C3-C10-C11 68°", "relative_energy_kcal_per_mol": 1.42}
{"conformer": "5", "shape": "C1-C2-C3-S4 110°; C2-C3-S4-C5 -64°; C3-S4-C5-C6 -49°; C5-C6-N7-C8 179°; C2-C3-C10-C11 -67°", "relative_energy_kcal_per_mol": 1.45}

## C=C[C@@H](S/C=C/N(C)C)c1ccc(F)cc1

{"conformer": "1", "shape": "C1-C2-C3-S4 110°; C2-C3-S4-C5 -60°; C3-S4-C5-C6 -112°; C5-C6-N7-C8 -9°; C2-C3-C10-C11 -58°", "relative_energy_kcal_per_mol": 0.00}
{"conformer": "2", "shape": "C1-C2-C3-S4 104°; C2-C3-S4-C5 -68°; C3-S4-C5-C6 98°; C5-C6-N7-C8 151°; C2-C3-C10-C11 119°", "relative_energy_kcal_per_mol": 0.00}
{"conformer": "3", "shape": "C1-C2-C3-S4 120°; C2-C3-S4-C5 67°; C3-S4-C5-C6 90°; C5-C6-N7-C8 -155°; C2-C3-C10-C11 154°", "relative_energy_kcal_per_mol": 0.52}
{"conformer": "4", "shape": "C1-C2-C3-S4 120°; C2-C3-S4-C5 74°; C3-S4-C5-C6 -100°; C5-C6-N7-C8 7°; C2-C3-C10-C11 -28°", "relative_energy_kcal_per_mol": 0.53}
{"conformer": "5", "shape": "C1-C2-C3-S4 -2°; C2-C3-S4-C5 178°; C3-S4-C5-C6 105°; C5-C6-N7-C8 -7°; C2-C3-C10-C11 130°", "relative_energy_kcal_per_mol": 0.60}